**Geometry and vibrations, computed (gas phase, Å, at the energy minimum)**

**N[C@@H](CCl)C(=O)NC[SiH3], C4H11ClN2OSi**

Harmonic vibrations (cm^-1): 21, 40, 70, 108, 132, 167, 244, 254, 265, 288, 340, 409, 492, 538, 587, 630, 688, 699, 765, 800, 851, 871, 932, 938, 958, 962, 971, 1009, 1099, 1139, 1176, 1240, 1268, 1274, 1291, 1310, 1365, 1392, 1448, 1482, 1562, 1666, 1737, 2246, 2254, 2269, 3039, 3052, 3093, 3113, 3175, 3503, 3583, 3588
Zero-point energy: 4.240 eV
Entropy at 298.15 K (vibrations below 60 cm^-1 counted as 60): 448.5 J/(mol K)
Rotational constants (GHz): 2.211, 0.474, 0.461

20
N[C@@H](CCl)C(=O)NC[SiH3] C4H11ClN2OSi
H 1.5963 -0.3518 -2.1143
Si 2.9360 0.7565 -0.3528
H 3.2159 0.4318 1.0612
H 2.2256 2.0462 -0.4164
C -1.7438 -0.2836 0.1403
H 2.3568 -1.5587 -1.0817
H -2.1662 -1.1382 1.9350
C -0.5410 -0.1334 -0.7937
N -1.5103 -1.2810 1.1769
H 4.2098 0.8387 -1.0942
H -1.6830 -2.2100 0.8159
H 0.5424 -1.1484 0.5536
H -1.1441 1.3373 1.4320
N 0.5911 -0.7154 -0.3556
Cl -3.4549 1.1004 1.7541
C 1.8448 -0.5959 -1.0815
C -1.9648 1.0806 0.7664
H -2.5994 -0.5052 -0.5032
H -2.0750 1.8324 -0.0070
O -0.6361 0.4979 -1.8351

**N[C@@H](CF)C(=O)NCBr, C4H8BrFN2O**

Harmonic vibrations (cm^-1): 34, 56, 74, 126, 181, 246, 273, 308, 327, 383, 430, 547, 610, 664, 711, 746, 840, 901, 947, 1005, 1042, 1073, 1150, 1160, 1215, 1252, 1265, 1294, 1306, 1342, 1384, 1432, 1477, 1514, 1544, 1670, 1764, 3044, 3070, 3135, 3150, 3216, 3512, 3576, 3592
Zero-point energy: 3.632 eV
Entropy at 298.15 K (vibrations below 60 cm^-1 counted as 60): 426.1 J/(mol K)
Rotational constants (GHz): 2.070, 0.464, 0.442

17
N[C@@H](CF)C(=O)NCBr C4H8BrFN2O
C 0.0876 2.0039 -0.1268
N -1.6247 0.4275 -0.8098
H 0.1270 0.9163 -1.9531
H 1.1405 2.2607 -0.2016
H -0.2001 1.8726 0.9167
H -0.9496 -1.1018 0.5597
Br 1.1634 -1.5640 2.9626
H 1.7043 -2.4206 0.6913
C -0.2081 0.7503 -0.9262
F -0.6648 3.0514 -0.6412
C 0.6839 -0.3429 -0.3496
H -1.9212 -0.1537 -1.5823
H -2.1662 1.2805 -0.8628
N 0.0271 -1.2861 0.3833
H 0.1711 -3.1305 1.3117
O 1.8863 -0.3364 -0.5219
C 0.7435 -2.2272 1.1502

**N[C@@H](CF)C(=O)NCC1CCC1, C8H15FN2O**

Harmonic vibrations (cm^-1): 20, 36, 60, 65, 125, 140, 186, 212, 265, 278, 296, 330, 412, 421, 460, 547, 626, 639, 704, 743, 774, 796, 853, 900, 908, 936, 941, 957, 978, 990, 1041, 1067, 1074, 1116, 1136, 1164, 1183, 1205, 1222, 1242, 1259, 1265, 1271, 1274, 1290, 1292, 1316, 1342, 1366, 1382, 1410, 1430, 1481, 1484, 1491, 1513, 1518, 1568, 1668, 1740, 3038, 3042, 3043, 3050, 3066, 3067, 3071, 3110, 3114, 3118, 3133, 3151, 3510, 3589, 3590
Zero-point energy: 6.392 eV
Entropy at 298.15 K (vibrations below 60 cm^-1 counted as 60): 474.2 J/(mol K)
Rotational constants (GHz): 1.735, 0.406, 0.383

27
N[C@@H](CF)C(=O)NCC1CCC1 C8H15FN2O
H 3.8556 0.2546 -0.7220
H 0.7746 -1.1385 -2.3007
C 1.2769 -1.3602 -1.3567
C 1.6115 -0.0548 -0.5991
H -3.8887 -0.3054 0.6971
C -2.1307 -0.3415 2.4476
H -3.5848 1.0418 -0.1542
H -1.5222 0.0069 3.2772
H 3.2247 -2.1689 -0.7751
H -1.6716 -1.2090 1.9725
H 0.7214 -2.1340 -0.8315
N -0.6216 0.9152 -0.2673
C -0.9444 1.2230 1.0030
C 0.7083 1.1426 -0.7953
O -0.2066 1.7999 1.7874
C 2.9884 -0.0579 -1.2987
H 0.6217 1.3701 -1.8596
H 2.9501 0.5171 -2.2255
H -1.2874 0.3400 -0.7598
H 1.1152 2.0161 -0.2874
N -3.1430 0.2737 0.3332
C -2.3363 0.7706 1.4423
H 1.7253 -0.2532 0.4680
H -2.7839 1.6190 1.9668
C 2.7929 -1.5658 -1.5717
H 3.1219 -1.9568 -2.5312
F -3.3672 -0.7445 2.9408

**N[C@@H](CF)C(=O)NCOC(F)(F)F, C5H8F4N2O2**

Harmonic vibrations (cm^-1): 18, 30, 41, 64, 104, 120, 180, 225, 234, 272, 311, 342, 432, 439, 457, 529, 563, 596, 623, 625, 674, 708, 808, 836, 884, 901, 950, 1009, 1042, 1091, 1126, 1148, 1184, 1188, 1225, 1243, 1263, 1282, 1311, 1327, 1339, 1407, 1416, 1460, 1507, 1515, 1560, 1664, 1772, 3064, 3078, 3095, 3150, 3164, 3511, 3596, 3604
Zero-point energy: 4.172 eV
Entropy at 298.15 K (vibrations below 60 cm^-1 counted as 60): 481.9 J/(mol K)
Rotational constants (GHz): 2.069, 0.294, 0.285

21
N[C@@H](CF)C(=O)NCOC(F)(F)F C5H8F4N2O2
H -0.7468 -1.4691 -2.0476
N 2.0231 -0.5951 1.3733
H 1.6257 2.7777 0.9697
C 0.2543 0.6828 0.1987
H -1.2167 0.2495 -1.8030
F -3.6548 -0.1604 -1.9490
F -3.1047 -2.1995 -2.3211
H 0.7331 0.7983 2.2337
O -2.1813 -1.1375 -0.5967
H 2.3420 -0.7832 2.3123
F -4.2628 -1.7024 -0.5716
O -0.3336 1.7010 -0.1029
N 0.0386 -0.5241 -0.3912
C 1.3050 0.6717 1.3120
C 2.2066 1.8796 1.1608
H 0.5294 -1.3086 0.0082
H 2.8408 2.0031 2.0374
H 2.8401 -0.5520 0.7766
F 3.0433 1.6622 0.0702
C -3.2765 -1.2922 -1.3470
C -1.0047 -0.7017 -1.3230